Geometry (calculated, isolated molecules, Å, at the energy minimum)

**CP(C)C1(C)OCCO1, C6H13O2P**

Rotational constants (GHz): 2.212, 1.090, 1.033

22
CP(C)C1(C)OCCO1
C -0.8962 1.2022 -1.8926
P 0.4242 1.1547 -0.6189
C 1.8279 0.5175 -1.6182
C -0.0739 -0.4051 0.3058
C -0.1185 -1.6977 -0.4700
O -1.3609 -0.1303 0.8681
C -1.2146 -0.0212 2.2817
C 0.2752 0.1957 2.4600
O 0.8142 -0.5780 1.3963
H -0.9111 0.3131 -2.5232
H -0.7418 2.0754 -2.5256
H -1.8584 1.3070 -1.3947
H 1.5350 -0.2843 -2.2957
H 2.2439 1.3361 -2.2045
H 2.6064 0.1562 -0.9470
H 0.8763 -1.9700 -0.8149
H -0.4913 -2.4807 0.1882
H -0.7844 -1.6099 -1.3256
H -1.8212 0.8103 2.6340
H -1.5418 -0.9464 2.7597
H 0.6708 -0.1925 3.3938
H 0.5405 1.2480 2.3433

**CSC1(C)OCCO1, C5H10O2S**

Rotational constants (GHz): 2.600, 1.512, 1.383

18
CSC1(C)OCCO1
C -2.2330 0.9947 -0.3101
S -0.5910 1.5492 0.1872
C 0.1876 -0.0832 0.5776
C -0.3652 -0.7089 1.8270
O 0.0661 -0.9703 -0.4951
C 1.0501 -0.5680 -1.4440
C 2.1203 0.1314 -0.5902
O 1.5562 0.1675 0.7215
H -2.8334 0.7000 0.5469
H -2.1476 0.1681 -1.0106
H -2.7122 1.8362 -0.8046
H -1.4332 -0.8821 1.7182
H 0.1376 -1.6588 1.9962
H -0.1949 -0.0429 2.6676
H 0.6142 0.1160 -2.1718
H 1.4099 -1.4632 -1.9426
H 2.3182 1.1421 -0.9434
H 3.0503 -0.4276 -0.5297

**C=C(C(=O)OC)[C@H]1CO1, C6H8O3**

Rotational constants (GHz): 4.156, 0.957, 0.820

17
C=C(C(=O)OC)[C@H]1CO1
C 0.4305 1.7283 -0.3793
C 0.5083 0.4158 -0.1497
C -0.4978 -0.3216 0.6543
O -0.4594 -1.5177 0.8216
O -1.4479 0.4670 1.1739
C -2.4325 -0.2295 1.9454
C 1.6085 -0.4269 -0.6844
C 1.7234 -0.6971 -2.1197
O 2.5794 0.2500 -1.4749
H -0.3864 2.3106 0.0168
H 1.1946 2.2150 -0.9677
H -1.9611 -0.7652 2.7647
H -2.9699 -0.9373 1.3200
H -3.1013 0.5364 2.3202
H 2.0098 -1.1632 0.0003
H 2.2123 -1.6019 -2.4549
H 0.9893 -0.2629 -2.7865

**C=C([C@H]1CO1)P(C)C, C6H11OP**

Rotational constants (GHz): 2.702, 1.167, 1.044

19
C=C([C@H]1CO1)P(C)C
C -0.3661 1.4674 -1.7645
C -0.2273 0.6015 -0.7555
C -0.7017 0.9416 0.6107
C 0.0148 1.9178 1.4385
O -1.2255 2.2536 0.8146
P 0.5718 -1.0100 -1.0777
C -0.7858 -2.1618 -0.6066
C 1.6126 -1.1768 0.4317
H 0.0055 1.2258 -2.7506
H -0.8536 2.4213 -1.6120
H -1.2589 0.1701 1.1317
H 0.8816 2.4083 1.0134
H -0.0204 1.8422 2.5179
H -1.5954 -2.0803 -1.3298
H -1.1785 -1.9794 0.3937
H -0.3993 -3.1803 -0.6453
H 2.4056 -0.4307 0.4124
H 1.0431 -1.0683 1.3551
H 2.0775 -2.1621 0.4226

**C=C(CC#N)[C@H]1CO1, C6H7NO**

Rotational constants (GHz): 3.287, 1.585, 1.196

15
C=C(CC#N)[C@H]1CO1
C 1.1240 1.4545 -0.2688
C 0.2084 0.4998 -0.4164
C 0.2622 -0.5046 -1.5406
C 0.3623 -1.8769 -1.0323
N 0.4321 -2.9483 -0.6037
C -0.9373 0.3496 0.5153
C -0.7482 -0.1847 1.8677
O -0.9661 1.2113 1.6421
H 1.0386 2.1662 0.5390
H 1.9628 1.5352 -0.9457
H -0.6405 -0.4431 -2.1519
H 1.1144 -0.3057 -2.1875
H -1.9050 0.1927 0.0468
H 0.2550 -0.4437 2.1798
H -1.5628 -0.7021 2.3561

**C=C(CO)[C@H]1CO1, C5H8O2**

Rotational constants (GHz): 3.521, 2.572, 1.744

15
C=C(CO)[C@H]1CO1
C 0.4256 -1.0802 -1.6677
C 0.2288 -0.4305 -0.5194
C 0.8305 -0.8960 0.7785
O 1.8205 -0.0068 1.2636
C -0.5868 0.8062 -0.4973
C -1.5027 1.1270 0.6022
O -0.2384 1.7863 0.5030
H 0.0070 -0.7216 -2.5986
H 1.0067 -1.9906 -1.6992
H 1.3198 -1.8548 0.6233
H 0.0462 -1.0439 1.5293
H 1.4058 0.8614 1.3085
H -0.8064 1.2404 -1.4658
H -2.3581 1.7592 0.4043
H -1.5985 0.4440 1.4355